## Bonds broken and formed, computed (gas phase, 298.15 K, bond dissociation enthalpies in kcal/mol, ±0.6 kcal/mol)

CC(C)CS(=O)(=O)NCC=O + hydrogen peroxide (OO) → O=CCNO + CC(C)CS(=O)(=O)O; broken N-S in CC(C)CS(=O)(=O)NCC=O 73.6, O-O in hydrogen peroxide (OO) 50.1; formed N-O in O=CCNO 62.1, S-O in CC(C)CS(=O)(=O)O 89.2; ΔH 123.7 - 151.3 = -27.6 kcal/mol

CC(C)CS(=O)(=O)NCS + chlorine (ClCl) → CC(C)Cl + O=S(=O)(CCl)NCS; broken C-C in CC(C)CS(=O)(=O)NCS 90.4, Cl-Cl in chlorine (ClCl) 57.8; formed C-Cl in CC(C)Cl 85.3, C-Cl in O=S(=O)(CCl)NCS 80.8; ΔH 148.2 - 166.1 = -17.9 kcal/mol